Computed electron affinities of radicals (isolated molecules, 298.15 K, machine-learned potential, ±0.02 eV)

radical               anion                  electron affinity (eV)
[NH]S(=O)(=O)c1ccsc1  [NH-]S(=O)(=O)c1ccsc1  3.439